Conformers, calculated (gas phase, atoms numbered as in the SMILES, hydrogens last, ±0.1 kcal/mol)

CC(C)(C)[C@@H]1C[C@@H]1c1ccc(N)cc1:

{"conformer": "1", "shape": "C1-C2-C5-C6 157°; C6-C7-C8-C9 26°; C10-C11-N12-H30 27°", "relative_energy_kcal_per_mol": 0.00}
{"conformer": "2", "shape": "C1-C2-C5-C6 -84°; C6-C7-C8-C9 26°; C10-C11-N12-H30 -27°", "relative_energy_kcal_per_mol": 0.01}

CC(C)(C)[C@@H]1C[C@H]1c1ccco1:

{"conformer": "1", "shape": "C1-C2-C5-C6 154°; C6-C7-C8-C9 -18°", "relative_energy_kcal_per_mol": 0.00}
{"conformer": "2", "shape": "C1-C2-C5-C6 34°; C6-C7-C8-C9 29°", "relative_energy_kcal_per_mol": 0.68}

CC(C)[C@@H]1C[C@@H]1Br:

{"conformer": "1", "shape": "C1-C2-C4-C5 -81°", "relative_energy_kcal_per_mol": 0.00}
{"conformer": "2", "shape": "C1-C2-C4-C5 143°", "relative_energy_kcal_per_mol": 3.66}

CC(C)[C@@H]1C[C@H]1Br:

{"conformer": "1", "shape": "C1-C2-C4-C5 153°", "relative_energy_kcal_per_mol": 0.00}
{"conformer": "2", "shape": "C1-C2-C4-C5 154°", "relative_energy_kcal_per_mol": 1.41}
{"conformer": "3", "shape": "C1-C2-C4-C5 47°", "relative_energy_kcal_per_mol": 1.48}

CC(C)[C@@H]1C[C@H]1C#N:

{"conformer": "1", "shape": "C1-C2-C4-C5 -83°", "relative_energy_kcal_per_mol": 0.00}
{"conformer": "2", "shape": "C1-C2-C4-C5 25°", "relative_energy_kcal_per_mol": 1.39}
{"conformer": "3", "shape": "C1-C2-C4-C5 40°", "relative_energy_kcal_per_mol": 1.50}

CC(C)[C@@H]1C[C@@H]1C(F)(F)F:

{"conformer": "1", "shape": "C1-C2-C4-C5 156°; C5-C6-C7-F8 -28°", "relative_energy_kcal_per_mol": 0.00}
{"conformer": "2", "shape": "C1-C2-C4-C5 160°; C5-C6-C7-F8 -133°", "relative_energy_kcal_per_mol": 4.48}